Calculated isomers (isolated molecules, 298.15 K):

**C14H11N3OS (±0.04 eV)**

isomer                             ΔH relative to the lowest isomer listed (eV)
CSc1c(C(=O)c2cnn[nH]2)ccc2ccccc12  0.000
CC(=O)Nc1cc2c(cc1C#Cc1cnns1)CC2    2.032
C(=C\c1nccc2ccncc12)/COc1cscn1     0.249

**C18H20N2O2S2 (±0.04 eV)**

isomer                                      ΔH relative to the lowest isomer listed (eV)
O=S(=O)(Nc1nccc2c1CCCC2)c1ccc2c(c1)SCCC2    0.000
CSc1cc(OCC(=O)[C@@H]2CCc3ccccc3C2)c(SC)nn1  1.582

**C21H24O3 (±0.015 eV)**

isomer                                                    ΔH relative to the lowest isomer listed (eV)
CC(=O)[C@@](C)(c1cccc2ccc(C(=O)O)cc12)[C@@H]1CCC[C@@H]1C  0.122
CC(=O)[C@@](C)(c1cccc2ccc(C(=O)O)cc12)[C@H]1CCC[C@H]1C    0.034
CC(=O)[C@@](C)(c1cccc2ccc(C(=O)O)cc12)[C@@H]1CCC[C@H]1C   0.000
CC(=O)[C@@](C)(c1cccc2ccc(C(=O)O)cc12)[C@H]1CCC[C@@H]1C   0.000

**C10H9N3O3 (±0.011 eV)**

isomer                               ΔH relative to the lowest isomer listed (eV)
N#CC/C(Cc1ccc([N+](=O)[O-])cc1)=N/O  0.023
N#CC/C(Cc1ccc([N+](=O)[O-])cc1)=N\O  0.000